# Reaction energies, computed (isolated molecules, 298.15 K, from a machine-learned potential, ±0.6 kcal/mol)

reaction: type; ΔH (kcal/mol)
C#CCC#CCN + C ⇌ C#CCC + C#CCN: exchange of groups with methane; 3.0
C#CCC#CCN + C ⇌ C#CCC#C + CCN: exchange of groups with methane; 5.6
C#CCC#CCN + [H][H] ⇌ C#CCC=CCN: hydrogenation of the C#C bond to C=C; -42.1
C#CCC#CCN + ClCl ⇌ C#CCC#CC(N)Cl + Cl: chlorination of a saturated carbon; -31.1
C#CCC#CCN + ClCl ⇌ C#CC(Cl)C#CCN + Cl: chlorination of a saturated carbon; -23.4
C#CCC#CCN + [H][H] ⇌ C=CCC#CCN: hydrogenation of the C#C bond to C=C; -42.9
CC(=O)CC(Br)CCCO + C#N ⇌ CC(O)(C#N)CC(Br)CCCO: addition of hydrogen cyanide to the carbonyl group; -9.5
CC(=O)CC(Br)CCCO + Cl ⇌ CC(=O)CC(Cl)CCCO + Br: exchange of bromine for chlorine; 0.1
CC(=O)CC(Br)CCCO + NO ⇌ CC(CC(Br)CCCO)=NO + O: oxime formation; -11.0
CC(=O)CC(Br)CCCO + C ⇌ CC(=O)CCBr + CCCCO: exchange of groups with methane; 6.1
CC(=O)CC(Br)CCCO + CN ⇌ CN=C(C)CC(Br)CCCO + O: imine formation with methylamine; 0.5
CC(=O)CC(Br)CCCO ⇌ C=CCC(Br)CC(C)=O + O: loss of water; 8.2
CC(=O)CC(Br)CCCO + C ⇌ CC=O + CCC(Br)CCCO: exchange of groups with methane; 8.7
CC(=O)CC(Br)CCCO ⇌ CC(=O)C=CCCCO + Br: loss of hydrogen bromide; 16.2
CC(C)C(C)CCC(C)(C)C + C ⇌ CC + CCC(C)CCC(C)(C)C: exchange of groups with methane; 3.2
CC(C)C(C)CCC(C)(C)C + C ⇌ CC(C)CCC(C)(C)C + CCC: exchange of groups with methane; 2.6
CC(C)C(C)CCC(C)(C)C + ClCl ⇌ CC(C)C(C)(Cl)CCC(C)(C)C + Cl: chlorination of a saturated carbon; -34.0
CC(C)C(C)CCC(C)(C)C + ClCl ⇌ CC(C)C(C)C(Cl)CC(C)(C)C + Cl: chlorination of a saturated carbon; -30.8
CC=CCN(C)C + ClCl ⇌ CC=CC(Cl)N(C)C + Cl: chlorination of a saturated carbon; -34.9
CC=CCN(C)C + ClCl ⇌ CC=CCN(C)CCl + Cl: chlorination of a saturated carbon; -35.2
CC=CCN(C)C + BrBr ⇌ CC(Br)C(Br)CN(C)C: addition of bromine to the C=C bond; -29.1
CC=CCN(C)C + Br ⇌ CC(Br)CCN(C)C: addition of hydrogen bromide to the C=C bond; -17.8
CC=CCN(C)C + O ⇌ CC(O)CCN(C)C: addition of water to the C=C bond; -13.4
CC=CCN(C)C + [H][H] ⇌ CCCCN(C)C: hydrogenation of the C=C bond; -27.2
CC=CCN(C)C + O ⇌ CCC(O)CN(C)C: addition of water to the C=C bond; -12.2
CC=CCN(C)C + C=CC=C ⇌ CC1CC=CCC1CN(C)C: Diels-Alder reaction with 1,3-butadiene; -38.0
COC(=O)c1cc(O)on1 + ClCl ⇌ COC(=O)c1noc(O)c1Cl + Cl: chlorination of the aromatic ring; -22.1
COC(=O)c1cc(O)on1 + ClCl ⇌ O=C(OCCl)c1cc(O)on1 + Cl: chlorination of a saturated carbon; -27.5
COC(=O)c1cc(O)on1 + C ⇌ COC=O + Cc1cc(O)on1: exchange of groups with methane; 2.8
COC(=O)c1cc(O)on1 + O[N+](=O)[O-] ⇌ COC(=O)c1noc(O)c1[N+](=O)[O-] + O: nitration of the aromatic ring with nitric acid; -25.1
COC(=O)c1cc(O)on1 + O ⇌ CO + O=C(O)c1cc(O)on1: hydrolysis of the C(=O)-O bond; 5.0
O=C(CCO)CC1CC1 + C ⇌ CC(=O)CC1CC1 + CCO: exchange of groups with methane; 4.7
O=C(CCO)CC1CC1 + ClCl ⇌ O=C(CC1CC1)C(Cl)CO + Cl: chlorination of a saturated carbon; -28.1
O=C(CCO)CC1CC1 + O ⇌ OCCC(O)(O)CC1CC1: hydration of the carbonyl group; -6.0
O=C(CCO)CC1CC1 ⇌ C=CC(=O)CC1CC1 + O: loss of water; 10.5
O=C(CCO)CC1CC1 + NO ⇌ OCCC(CC1CC1)=NO + O: oxime formation; -9.0
O=C(CCO)CC1CC1 + ClCl ⇌ O=C(CCO)CC1(Cl)CC1 + Cl: chlorination of a saturated carbon; -29.5
O=C(CCO)CC1CC1 + CN ⇌ CN=C(CCO)CC1CC1 + O: imine formation with methylamine; -0.8
O=C(CCO)CC1CC1 + [H][H] ⇌ OCCC(O)CC1CC1: hydrogenation of the C=O bond; -13.8
Cc1cc(C(F)(F)F)cc(CO)n1 + ClCl ⇌ Cc1nc(CO)cc(C(F)(F)F)c1Cl + Cl: chlorination of the aromatic ring; -25.5
Cc1cc(C(F)(F)F)cc(CO)n1 + ClCl ⇌ OCc1cc(C(F)(F)F)cc(CCl)n1 + Cl: chlorination of a saturated carbon; -25.0
Cc1cc(C(F)(F)F)cc(CO)n1 + O[N+](=O)[O-] ⇌ Cc1cc(C(F)(F)F)c([N+](=O)[O-])c(CO)n1 + O: nitration of the aromatic ring with nitric acid; -19.7
Cc1cc(C(F)(F)F)cc(CO)n1 + O[N+](=O)[O-] ⇌ Cc1nc(CO)cc(C(F)(F)F)c1[N+](=O)[O-] + O: nitration of the aromatic ring with nitric acid; -20.0
NCC=CC(N)C=O + ClCl ⇌ NC(Cl)C=CC(N)C=O + Cl: chlorination of a saturated carbon; -34.1
NCC=CC(N)C=O + ClCl ⇌ NCC=CC(N)(Cl)C=O + Cl: chlorination of a saturated carbon; -34.4
NCC=CC(N)C=O + C ⇌ C=O + CC(N)C=CCN: exchange of groups with methane; 9.8
NCC=CC(N)C=O + BrBr ⇌ NCC(Br)C(Br)C(N)C=O: addition of bromine to the C=C bond; -28.7
NCC=CC(N)C=O + [H][H] ⇌ NCC=CC(N)CO: hydrogenation of the C=O bond; -19.0
NCC=CC(N)C=O + O ⇌ NCC(O)CC(N)C=O: addition of water to the C=C bond; -14.9
NCC=CC(N)C=O + O ⇌ NCCC(O)C(N)C=O: addition of water to the C=C bond; -15.0
NCC=CC(N)C=O + Cl ⇌ NCCC(Cl)C(N)C=O: addition of hydrogen chloride to the C=C bond; -17.0
Fc1cc(OC(F)(F)F)[nH]n1 + O[N+](=O)[O-] ⇌ O=[N+]([O-])c1c(F)n[nH]c1OC(F)(F)F + O: nitration of the aromatic ring with nitric acid; -19.5
Fc1cc(OC(F)(F)F)[nH]n1 + ClCl ⇌ Fc1n[nH]c(OC(F)(F)F)c1Cl + Cl: chlorination of the aromatic ring; -22.7
CC#CCOC(=O)OCCC + O ⇌ CC#CCO + CCCOC(=O)O: hydrolysis of the C(=O)-O bond; 2.8
CC#CCOC(=O)OCCC + [H][H] ⇌ CC=CCOC(=O)OCCC: hydrogenation of the C#C bond to C=C; -41.2
CC#CCOC(=O)OCCC + C ⇌ CC#CC + CCCOC(=O)OC: exchange of groups with methane; 1.0
CC#CCOC(=O)OCCC + O ⇌ CC#CCOC(=O)O + CCCO: hydrolysis of the C(=O)-O bond; 4.8
CC#CCOC(=O)OCCC + ClCl ⇌ CC#CCOC(=O)OCCCCl + Cl: chlorination of a saturated carbon; -28.9
CC#CCOC(=O)OCCC + ClCl ⇌ CCCOC(=O)OCC#CCCl + Cl: chlorination of a saturated carbon; -23.7
CC#CCOC(=O)OCCC + C ⇌ C#CCOC(=O)OCCC + CC: exchange of groups with methane; 7.6
CSC1CCCC(C(C)(C)C)O1 + C ⇌ CC(C)C + CSC1CCCC(C)O1: exchange of groups with methane; 3.9
CSC1CCCC(C(C)(C)C)O1 + C ⇌ CC + CSC1CCCC(C(C)C)O1: exchange of groups with methane; 4.5
CSC1CCCC(C(C)(C)C)O1 + OO ⇌ CS(=O)C1CCCC(C(C)(C)C)O1 + O: oxidation of the sulfur atom with hydrogen peroxide; -50.5
CSC1CCCC(C(C)(C)C)O1 + ClCl ⇌ CSC1CCCC(C(C)(C)CCl)O1 + Cl: chlorination of a saturated carbon; -26.6
NS(=O)(=O)c1[nH]ncc1OCCBr + ClCl ⇌ NS(=O)(=O)c1[nH]ncc1OC(Cl)CBr + Cl: chlorination of a saturated carbon; -31.0
NS(=O)(=O)c1[nH]ncc1OCCBr + O[N+](=O)[O-] ⇌ NS(=O)(=O)c1[nH]nc([N+](=O)[O-])c1OCCBr + O: nitration of the aromatic ring with nitric acid; -23.7
NS(=O)(=O)c1[nH]ncc1OCCBr + Cl ⇌ NS(=O)(=O)c1[nH]ncc1OCCCl + Br: exchange of bromine for chlorine; 3.1
NS(=O)(=O)c1[nH]ncc1OCCBr + ClCl ⇌ NS(=O)(=O)c1[nH]ncc1OCC(Cl)Br + Cl: chlorination of a saturated carbon; -24.4
NS(=O)(=O)c1[nH]ncc1OCCBr + ClCl ⇌ NS(=O)(=O)c1[nH]nc(Cl)c1OCCBr + Cl: chlorination of the aromatic ring; -27.0
NS(=O)(=O)c1[nH]ncc1OCCBr + N ⇌ NCCOc1cn[nH]c1S(N)(=O)=O + Br: exchange of bromine for amino; 3.9
NS(=O)(=O)c1[nH]ncc1OCCBr + C ⇌ CCBr + COc1cn[nH]c1S(N)(=O)=O: exchange of groups with methane; 5.6
NS(=O)(=O)c1[nH]ncc1OCCBr ⇌ C=COc1cn[nH]c1S(N)(=O)=O + Br: loss of hydrogen bromide; 16.1